Heats of reaction (computed, gas phase, 298.15 K, ±0.5 to 1 kcal/mol)

reaction: heat of reaction (kcal/mol); Gibbs energy of reaction (kcal/mol); log10 K
propyne (C#CC) + ethylcyclopropane (CCC1CC1) -> CC#CCC1CC1 + methane (C): -5.9; -5.7; 4.1
propargylcyclopropane (C#CCC1CC1) + ethane (CC) -> CC#CCC1CC1 + methane (C): -6.7; -7.0; 5.1
CC=CCC1CC1 -> CC#CCC1CC1 + hydrogen ([H][H]): 38.4; 29.0; -21.2
CC#CCCCC -> CC#CCC1CC1 + hydrogen ([H][H]): 36.4; 28.9; -21.2
ethane (CC) + Cc1nccc(Cc2ccccc2)n1 -> CCc1nccc(Cc2ccccc2)n1 + methane (C): -2.9; -1.4; 1.1
CCc1ncc(Cl)c(Cc2ccccc2)n1 + hydrogen chloride (Cl) -> CCc1nccc(Cc2ccccc2)n1 + chlorine (ClCl): 28.1; 27.3; -20.0
CC(Cl)c1nccc(Cc2ccccc2)n1 + hydrogen chloride (Cl) -> CCc1nccc(Cc2ccccc2)n1 + chlorine (ClCl): 28.9; 28.0; -20.5
CSc1cc([N+](=O)[O-])c(F)s1 + water (O) -> CSc1ccc(F)s1 + nitric acid (O[N+](=O)[O-]): 23.9; 22.5; -16.5
CSc1sc(F)cc1[N+](=O)[O-] + water (O) -> CSc1ccc(F)s1 + nitric acid (O[N+](=O)[O-]): 25.6; 23.7; -17.4
Fc1ccc(SCCl)s1 + hydrogen chloride (Cl) -> CSc1ccc(F)s1 + chlorine (ClCl): 27.0; 26.1; -19.1
CS(=O)c1ccc(F)s1 + water (O) -> CSc1ccc(F)s1 + hydrogen peroxide (OO): 48.3; 46.7; -34.2
C#CCC1CCC(C(C)(O)C#N)C1 -> C#CCC1CCC(C(C)=O)C1 + hydrogen cyanide (C#N): 11.5; -0.4; 0.3
C#CCC1CCC(C(C)(O)O)C1 -> C#CCC1CCC(C(C)=O)C1 + water (O): 5.2; -7.0; 5.1
C#CCC1CCC(C(C)=NO)C1 + water (O) -> C#CCC1CCC(C(C)=O)C1 + hydroxylamine (NO): 10.6; 8.7; -6.4
C#CCC1CCC(C=O)C1 + ethane (CC) -> C#CCC1CCC(C(C)=O)C1 + methane (C): -9.9; -9.1; 6.7
CS(=O)(=O)OC(Cl)COc1ccccc1 + hydrogen chloride (Cl) -> CS(=O)(=O)OCCOc1ccccc1 + chlorine (ClCl): 28.5; 28.1; -20.6
CCOS(C)(=O)=O + anisole (COc1ccccc1) -> CS(=O)(=O)OCCOc1ccccc1 + methane (C): -4.3; -0.7; 0.5
NCCOc1ccccc1 + CS(=O)(=O)O -> CS(=O)(=O)OCCOc1ccccc1 + ammonia (N): -0.4; 2.0; -1.5
CS(=O)(=O)O + OCCOc1ccccc1 -> CS(=O)(=O)OCCOc1ccccc1 + water (O): -3.1; -0.6; 0.4
CC(=O)OCC(=O)Nc1cccc(C(=O)O)c1 + methanol (CO) -> COC(=O)c1cccc(NC(=O)COC(C)=O)c1 + water (O): -4.7; -2.9; 2.1
acetic acid (CC(=O)O) + COC(=O)c1cccc(NC(=O)CO)c1 -> COC(=O)c1cccc(NC(=O)COC(C)=O)c1 + water (O): -1.9; 0.8; -0.6
COC(=O)c1cccc(NC(=O)C(Cl)OC(C)=O)c1 + hydrogen chloride (Cl) -> COC(=O)c1cccc(NC(=O)COC(C)=O)c1 + chlorine (ClCl): 26.5; 25.9; -19.0
CC(=O)OCC(=O)O + COC(=O)c1cccc(N)c1 -> COC(=O)c1cccc(NC(=O)COC(C)=O)c1 + water (O): -3.3; -0.8; 0.6
ethane (CC) + O=CNc1c[nH]cn1 -> CC(=O)Nc1c[nH]cn1 + methane (C): -8.8; -8.7; 6.3
CC(=O)Nc1nc[nH]c1[N+](=O)[O-] + water (O) -> CC(=O)Nc1c[nH]cn1 + nitric acid (O[N+](=O)[O-]): 26.6; 24.4; -17.9
CC(=O)Nc1nc[nH]c1Cl + hydrogen chloride (Cl) -> CC(=O)Nc1c[nH]cn1 + chlorine (ClCl): 21.3; 21.1; -15.5
O=C(CCl)Nc1c[nH]cn1 + hydrogen chloride (Cl) -> CC(=O)Nc1c[nH]cn1 + chlorine (ClCl): 26.6; 25.6; -18.7
C#Cc1c([N+](=O)[O-])ccc2ccc(C(N)=O)cc12 + water (O) -> C#Cc1cccc2ccc(C(N)=O)cc12 + nitric acid (O[N+](=O)[O-]): 24.9; 23.4; -17.2
C=Cc1cccc2ccc(C(N)=O)cc12 -> C#Cc1cccc2ccc(C(N)=O)cc12 + hydrogen ([H][H]): 38.8; 29.9; -21.9
C#Cc1cccc2cc([N+](=O)[O-])c(C(N)=O)cc12 + water (O) -> C#Cc1cccc2ccc(C(N)=O)cc12 + nitric acid (O[N+](=O)[O-]): 24.4; 22.8; -16.7
C#Cc1cccc2ccc(C(=O)O)cc12 + ammonia (N) -> C#Cc1cccc2ccc(C(N)=O)cc12 + water (O): -0.3; -0.4; 0.3
Nc1n[nH]c(N)c1Cl + hydrogen chloride (Cl) -> Nc1cc(N)[nH]n1 + chlorine (ClCl): 28.0; 27.5; -20.2
Nc1n[nH]c(N)c1[N+](=O)[O-] + water (O) -> Nc1cc(N)[nH]n1 + nitric acid (O[N+](=O)[O-]): 37.4; 35.0; -25.7
CCCCC1CO1 -> cyclobutyloxirane (C1CC(C2CO2)C1) + hydrogen ([H][H]): 33.6; 27.0; -19.8
OCC(O)C1CCC1 -> cyclobutyloxirane (C1CC(C2CO2)C1) + water (O): 22.0; 11.8; -8.6
ClC1CCC1C1CO1 + hydrogen chloride (Cl) -> cyclobutyloxirane (C1CC(C2CO2)C1) + chlorine (ClCl): 33.0; 32.5; -23.8
CCC(C)C1CO1 -> cyclobutyloxirane (C1CC(C2CO2)C1) + hydrogen ([H][H]): 35.1; 28.0; -20.5
O=C(c1ccc(Cl)cn1)C1CCSCO1 + hydrogen chloride (Cl) -> O=C(c1ccccn1)C1CCSCO1 + chlorine (ClCl): 28.0; 27.5; -20.1
CC1CCSCO1 + 2-formylpyridine (O=Cc1ccccn1) -> O=C(c1ccccn1)C1CCSCO1 + methane (C): -4.2; -1.8; 1.3
O=C(c1cc([N+](=O)[O-])ccn1)C1CCSCO1 + water (O) -> O=C(c1ccccn1)C1CCSCO1 + nitric acid (O[N+](=O)[O-]): 27.0; 25.4; -18.6
O=C(c1ncccc1[N+](=O)[O-])C1CCSCO1 + water (O) -> O=C(c1ccccn1)C1CCSCO1 + nitric acid (O[N+](=O)[O-]): 24.1; 22.1; -16.2
COC(=O)c1c[nH]c2cc(CO)ccc12 -> COC(=O)c1c[nH]c2cc(C=O)ccc12 + hydrogen ([H][H]): 12.5; 4.3; -3.1
COC(=O)c1c[nH]c2cc(C=NO)ccc12 + water (O) -> COC(=O)c1c[nH]c2cc(C=O)ccc12 + hydroxylamine (NO): 11.7; 10.4; -7.6
COC(=O)c1c(Cl)[nH]c2cc(C=O)ccc12 + hydrogen chloride (Cl) -> COC(=O)c1c[nH]c2cc(C=O)ccc12 + chlorine (ClCl): 25.4; 24.9; -18.3
COC(=O)c1c[nH]c2cc(C(O)C#N)ccc12 -> COC(=O)c1c[nH]c2cc(C=O)ccc12 + hydrogen cyanide (C#N): 8.4; -2.5; 1.8